Distorted molecules, calculated positions (Å) and forces (eV/Å, ±0.009). Atoms in the order of the SMILES, hydrogens last

C=C[C@@H](C[C@H](C=C)c1ccco1)OC(F)(F)F:

Energy above the relaxed shape: 5.541 eV

atom x y z Fx Fy Fz
C1 1.921 2.311 -0.935 5.696 1.878 -1.962
C2 1.374 2.064 0.208 -4.394 -1.325 -1.837
C3 -0.085 1.688 0.275 -0.948 -0.761 -2.519
C4 -0.485 0.311 0.890 18.608 0.379 -4.041
C5 0.185 -0.813 -0.184 0.517 -0.389 3.501
C6 -0.443 -0.811 -1.495 -6.806 -1.618 4.966
C7 0.095 -0.746 -2.622 6.427 0.667 -0.625
C8 0.185 -2.192 0.570 -2.180 2.253 -2.228
C9 -0.500 -3.369 0.203 1.550 2.226 -0.575
C10 -0.301 -4.229 1.281 0.348 -1.995 1.845
C11 0.435 -3.536 2.205 -1.451 2.279 -4.368
O12 0.685 -2.107 1.845 -1.440 -4.995 -1.923
O13 -0.767 2.664 1.030 -0.711 -1.338 0.981
C14 -1.560 3.504 0.408 1.126 1.782 -0.143
F15 -1.990 4.273 1.370 -1.754 0.712 0.415
F16 -0.755 4.319 -0.335 -1.082 -0.389 -1.112
F17 -2.620 3.060 -0.357 1.962 0.310 1.117
H18 1.538 2.258 -1.970 -0.256 -0.085 1.072
H19 3.117 2.692 -0.895 -3.330 -1.135 -0.276
H20 1.698 2.105 1.142 2.576 0.551 3.611
H21 -0.500 1.791 -0.786 0.506 -0.625 1.187
H22 0.088 0.192 1.770 -0.221 -0.236 1.210
H23 -1.336 0.307 0.877 -16.516 -0.817 0.449
H24 1.258 -0.606 -0.257 -0.108 0.518 -0.114
H25 -1.652 -1.036 -1.349 2.907 0.818 -0.779
H26 1.227 -0.656 -2.602 -1.290 0.013 -0.265
H27 -0.307 -0.739 -3.519 -2.206 -0.140 -3.896
H28 -0.905 -3.613 -0.782 0.135 0.399 0.542
H29 -0.665 -5.328 1.381 0.851 2.304 -0.046
H30 0.641 -3.649 3.133 1.486 -1.243 5.815

Cc1ccc([C@@H]2NC(=O)[C@H]2CN)cc1:

Energy above the relaxed shape: 1.160 eV

atom x y z Fx Fy Fz
C1 1.042 -4.511 -0.348 -0.009 -0.008 0.003
C2 0.836 -3.026 -0.255 0.006 0.010 -0.020
C3 0.785 -2.390 0.987 -0.015 -0.006 -0.027
C4 0.623 -1.015 1.082 0.004 0.016 0.030
C5 0.510 -0.234 -0.068 -0.036 0.049 -0.005
C6 0.278 1.244 0.012 0.071 0.036 0.022
N7 0.883 1.937 1.159 0.761 -0.755 -0.466
C8 -0.278 2.531 1.571 3.136 -12.428 -11.693
O9 -0.488 3.292 2.279 -3.903 13.597 12.717
C10 -1.102 1.735 0.548 -0.044 -0.394 -0.380
C11 -1.958 2.581 -0.370 0.027 -0.103 -0.022
N12 -1.186 3.721 -0.862 -0.008 0.046 0.035
C13 0.564 -0.862 -1.308 0.012 -0.039 -0.030
C14 0.722 -2.241 -1.400 -0.002 0.003 0.047
H15 0.728 -4.892 -1.318 0.000 0.003 0.006
H16 2.094 -4.767 -0.215 0.007 -0.003 -0.001
H17 0.478 -5.034 0.424 0.001 -0.001 -0.007
H18 0.871 -2.981 1.889 0.005 -0.014 0.019
H19 0.591 -0.538 2.054 0.007 -0.008 -0.036
H20 0.513 1.732 -0.934 -0.007 -0.031 -0.040
H21 1.834 2.230 1.311 0.050 -0.007 -0.074
H22 -1.677 0.931 1.007 -0.017 -0.013 -0.018
H23 -2.864 2.867 0.173 -0.036 0.020 -0.004
H24 -2.267 1.979 -1.226 -0.009 0.034 0.008
H25 -1.692 4.199 -1.594 0.006 0.007 0.008
H26 -1.055 4.390 -0.112 -0.008 0.003 -0.061
H27 0.485 -0.268 -2.210 -0.003 -0.001 0.012
H28 0.760 -2.712 -2.373 0.002 -0.015 -0.026

O=C(/C=C/Oc1ccccc1)CBr:

Energy above the relaxed shape: 8.370 eV

atom x y z Fx Fy Fz
O1 -1.458 3.492 -1.089 1.091 -2.734 -0.831
C2 -1.092 2.300 -1.420 -4.371 7.513 -4.738
C3 -0.700 1.367 -0.630 2.844 2.419 12.678
C4 -0.296 1.878 0.843 0.020 -12.507 -6.461
O5 0.061 0.752 1.746 -3.575 14.044 1.742
C6 0.489 -0.356 1.480 -3.068 -7.537 -0.960
C7 1.708 -0.529 0.919 -0.099 -6.265 0.093
C8 2.055 -1.880 0.761 -3.615 -0.814 0.679
C9 0.901 -2.914 1.003 15.910 1.946 -5.188
C10 -0.195 -2.697 1.398 -10.978 6.335 5.580
C11 -0.542 -1.346 1.825 5.219 -1.446 -3.084
C12 -1.334 1.830 -2.832 2.035 4.820 -3.326
Br13 0.475 1.120 -3.582 -0.899 0.675 0.330
H14 -0.271 0.540 -0.855 2.023 -5.594 -1.753
H15 -0.476 2.815 0.971 -0.780 5.642 2.599
H16 2.433 0.136 0.994 2.866 3.444 -0.265
H17 3.056 -2.224 0.565 0.004 -0.070 -0.240
H18 1.192 -3.835 0.775 1.275 -3.831 -0.908
H19 -0.779 -3.504 1.564 -2.502 -2.079 0.464
H20 -1.510 -1.041 1.821 -2.583 1.096 0.826
H21 -1.823 0.975 -2.993 -2.236 -3.195 0.135
H22 -1.761 2.638 -3.668 1.421 -1.862 2.627

CO/C=C(/c1ccncc1)C1CC1:

Energy above the relaxed shape: 0.827 eV

atom x y z Fx Fy Fz
C1 2.778 -2.558 0.309 2.638 2.303 1.109
O2 2.265 -1.328 -0.156 -1.528 0.093 0.867
C3 1.015 -1.029 0.420 2.812 -0.862 -1.587
C4 0.384 0.040 0.015 -3.391 2.289 0.510
C5 -1.005 0.323 0.659 3.249 -0.284 -1.076
C6 -1.750 -0.673 1.168 -3.933 -1.153 1.431
C7 -3.031 -0.326 1.809 3.859 1.239 -1.691
N8 -3.387 0.936 1.952 -1.002 -0.239 0.097
C9 -2.614 1.893 1.412 -0.920 -0.229 0.725
C10 -1.441 1.628 0.793 1.074 1.153 -0.621
C11 0.864 1.066 -0.955 1.680 -1.253 0.157
C12 0.067 1.464 -2.119 -0.452 -0.885 -0.702
C13 1.260 0.529 -2.348 -0.056 3.481 1.011
H14 3.755 -2.636 -0.170 -0.014 -0.119 0.184
H15 2.931 -2.549 1.407 -0.123 0.016 -0.470
H16 2.234 -3.370 0.040 -1.979 -2.298 -0.849
H17 0.648 -1.755 1.096 -0.322 -0.433 0.679
H18 -1.578 -1.741 1.052 0.393 0.294 -0.056
H19 -3.631 -1.086 2.178 -1.177 -1.148 0.737
H20 -3.003 2.889 1.528 0.115 0.284 -0.007
H21 -0.814 2.448 0.429 -0.334 -0.329 0.029
H22 1.571 1.794 -0.542 -0.345 -0.197 -0.178
H23 0.157 2.467 -2.471 -0.069 0.429 -0.119
H24 -0.919 1.003 -2.239 0.360 0.306 0.089
H25 2.137 0.972 -2.806 -0.124 -0.155 0.065
H26 1.046 -0.439 -2.587 -0.415 -2.305 -0.335

C=C[C@@H](CCl)N/C=C/C(=O)OC:

Energy above the relaxed shape: 1.761 eV

atom x y z Fx Fy Fz
C1 0.217 2.725 -2.024 -6.816 4.026 -2.791
C2 0.943 1.761 -1.711 4.888 -4.254 2.256
C3 0.713 0.305 -2.046 1.116 0.717 2.135
C4 1.679 -0.057 -3.100 3.243 -4.334 4.041
Cl5 1.506 -1.859 -3.602 -0.125 1.151 0.206
N6 0.931 -0.526 -0.787 0.567 -0.683 -3.382
C7 0.117 -0.282 0.277 -0.730 0.154 0.008
C8 -0.231 -1.216 1.175 -0.888 1.756 1.228
C9 -1.033 -0.684 2.351 2.966 -5.937 -2.215
O10 -1.385 0.410 2.462 -1.727 3.676 1.192
O11 -1.223 -1.751 3.239 -0.763 2.461 -0.671
C12 -1.993 -1.255 4.317 -1.774 -2.874 2.200
H13 0.381 3.774 -1.775 0.150 -0.407 -0.080
H14 -0.861 2.510 -2.575 2.848 0.636 1.295
H15 1.890 1.933 -1.135 -0.821 -0.160 -0.573
H16 -0.246 0.240 -2.443 -2.016 -0.504 -0.447
H17 2.751 -0.061 -2.676 -1.621 0.106 -0.443
H18 1.727 0.470 -3.929 -0.562 2.482 -3.833
H19 1.090 -1.531 -1.111 -0.484 1.773 1.146
H20 -0.290 0.757 0.385 0.605 -1.050 -0.132
H21 0.101 -2.222 1.135 0.113 -0.671 0.059
H22 -3.040 -0.930 4.123 1.000 0.149 -0.660
H23 -1.477 -0.542 4.919 0.389 0.661 0.094
H24 -2.170 -2.175 4.966 0.437 1.124 -0.632

CS(=O)(=O)[C@@H]1C[C@H]1[C@@H]1CO1:

Energy above the relaxed shape: 1.173 eV

atom x y z Fx Fy Fz
C1 -0.715 1.637 -2.374 -0.755 -3.140 -1.761
S2 -1.231 0.215 -1.366 3.230 3.626 1.620
O3 -2.403 0.629 -0.677 -1.117 -0.440 0.080
O4 -1.109 -0.960 -2.143 -0.224 -1.061 -0.422
C5 0.107 0.298 -0.100 -0.693 -2.166 -2.172
C6 1.396 -0.442 -0.439 -0.924 -0.606 -4.087
C7 0.422 -1.118 0.369 2.890 4.888 6.005
C8 0.729 -1.160 1.897 -0.789 0.534 -0.645
C9 -0.137 -0.477 2.845 -2.016 0.234 0.162
O10 1.098 0.098 2.579 0.907 -0.451 -1.159
H11 0.201 1.370 -2.907 0.188 0.216 0.571
H12 -0.707 2.535 -1.837 -0.097 1.105 0.658
H13 -1.468 1.532 -3.165 -0.140 0.875 0.144
H14 0.156 1.193 0.491 -0.261 -0.111 0.391
H15 2.272 -0.047 -0.070 1.632 0.678 1.062
H16 1.493 -0.861 -1.495 -0.139 0.824 1.409
H17 -0.068 -1.882 0.032 -2.909 -4.146 -2.047
H18 1.242 -2.012 2.295 0.461 -0.289 -0.106
H19 -1.025 0.085 2.473 0.733 -0.466 0.172
H20 -0.262 -0.866 3.846 0.026 -0.104 0.125

CCCOP(=O)(OC)OC:

Energy above the relaxed shape: 1.243 eV

atom x y z Fx Fy Fz
C1 1.342 0.369 -2.894 -4.388 0.230 -1.008
C2 1.517 -0.842 -2.085 0.838 -1.951 -0.178
C3 0.485 -1.106 -1.007 0.531 -3.493 -2.739
O4 0.517 -0.146 -0.082 1.124 3.126 1.396
P5 -0.533 -0.011 1.021 -0.062 -4.848 4.294
O6 -0.861 -1.335 1.692 0.903 2.623 -1.104
O7 0.024 1.088 2.001 -1.932 0.697 -2.282
C8 0.949 0.771 2.934 1.796 -0.427 3.097
O9 -1.743 0.596 0.390 -1.976 2.335 -2.260
C10 -3.022 0.657 1.002 -0.237 -1.508 -1.102
H11 0.278 0.274 -3.475 2.305 0.444 1.332
H12 1.292 1.232 -2.271 -0.175 0.770 0.388
H13 2.036 0.552 -3.647 1.439 -0.032 -1.141
H14 2.480 -0.865 -1.633 0.954 0.383 0.743
H15 1.624 -1.722 -2.747 -0.665 0.164 0.257
H16 -0.466 -1.168 -1.504 -0.794 0.062 -0.067
H17 0.677 -2.111 -0.564 -0.122 0.708 -0.130
H18 1.922 0.589 2.476 0.075 0.073 0.106
H19 0.660 -0.132 3.517 0.141 0.504 -0.440
H20 1.029 1.625 3.666 -0.004 -0.822 -0.875
H21 -3.799 1.018 0.342 0.350 -0.149 -0.719
H22 -3.021 1.310 1.790 0.334 1.533 2.143
H23 -3.232 -0.340 1.331 -0.431 -0.423 0.289